Geometry (calculated, gas phase, Å, at the energy minimum)

30
C10H17BrN2
C 2.2423 1.0190 -1.3881
H -2.4140 0.8999 1.6768
H -0.5763 -1.2169 0.6464
C -3.1118 -0.7699 0.6573
H -2.8443 1.1103 -1.1408
H 1.5739 1.4017 -2.1569
Br -2.8979 -1.8741 -0.8855
H -4.8114 -1.8372 1.3155
C -2.0269 1.2663 -0.4401
H 1.1918 -0.8322 -1.0558
H 2.5653 0.4187 1.3924
C 1.4579 0.0608 -0.4753
H 3.1372 -0.2581 -2.7005
H -4.2540 -0.4035 2.3578
C 0.1667 0.7044 0.0154
H 2.5481 -2.3933 0.1780
H 3.4117 -1.8359 1.7142
H 2.5600 1.8791 -0.7929
C 2.3086 -0.3630 0.6813
C -2.1069 0.3269 0.8001
C -0.6578 -0.1765 0.9676
H 0.4126 1.6465 0.5207
N 3.4162 0.4493 -2.0332
N -0.7397 1.0327 -1.0886
C -4.1204 -1.0267 1.4838
H 3.9998 -0.0161 -1.3493
C 2.7843 -1.5937 0.8685
H -0.3225 -0.1244 2.0018
H -0.8287 0.2034 -1.6687
H -2.0637 2.3023 -0.1019

Structure: C=C[C@H](CN)[C@@H]1C[C@H](C(=C)Br)CN1

46
C13H25FN4O3
H 2.8914 -3.9366 -1.2599
O 0.1429 1.8801 0.5683
C 2.3100 -3.1531 -1.7406
C 0.8638 4.1466 0.5888
H -2.7651 -2.5816 -0.2013
H -2.0824 1.9481 1.0498
N 1.4492 0.1883 -0.4432
C -2.0777 -2.1236 -0.9089
H 1.3341 2.6526 2.0650
C 0.2999 -1.7767 -1.3410
H -1.2584 -3.9954 -1.5669
C 1.2090 2.7268 0.9803
C 0.4385 0.4899 0.5575
H 2.0332 0.3716 1.9768
C -0.9275 -0.1400 0.2051
O -2.1012 -0.9665 2.1357
F -2.7746 -1.0821 -1.5345
H 3.0007 -2.3540 -2.0063
C 0.9488 -0.4314 -1.6586
H 0.8652 -3.4498 -0.3410
H -0.5778 5.7066 1.0204
H -1.2786 4.0997 0.9003
H -1.3245 0.4650 -0.6088
H -0.5853 -2.2097 0.6096
H -3.0436 1.3132 2.3307
H -0.4274 -0.1150 3.1916
H 2.1302 2.4092 0.4877
N -2.5332 1.1569 1.4786
H 0.2240 0.2308 -2.1337
H -0.3539 4.5479 2.3330
C -0.8030 -1.5841 -0.2579
H 1.8633 -3.5433 -2.6572
H 1.7744 -0.5561 -2.3577
H 1.0535 -1.0883 1.8697
N -0.3638 -2.3536 -2.5218
C -1.9024 -0.0323 1.3675
H 0.7724 4.1993 -0.4973
N 1.3184 -2.6634 -0.7870
H -0.6719 -1.6037 -3.1296
C -1.5488 -3.0350 -1.9995
H 2.1315 -0.4461 -0.0449
O 0.3235 0.4666 3.0400
H -2.2823 -3.2183 -2.7805
C 1.0087 0.0037 1.9010
H 1.7061 4.7813 0.8713
C -0.4094 4.6554 1.2493

Structure: CCCO[C@]1(CO)NC[C@]2(NC)NC[C@H](F)[C@@H]2[C@H]1C(N)=O

46
C13H25FN4O3
O -2.3392 -2.7624 -0.5566
H 0.0681 0.3665 -2.9091
H 3.1681 1.0388 -2.0346
H -0.3215 -3.2609 -0.5834
C -0.0154 3.5623 0.0734
C 0.4687 -2.8900 4.1982
H 0.2616 -0.8643 3.4793
H 1.5260 -2.9899 3.9525
H 0.9457 -2.2491 1.5362
H 0.0024 -3.8660 4.0644
H -0.2583 4.0693 1.0045
N 0.8880 -1.0245 -0.5131
C -1.8141 0.0314 -2.2224
N 1.1421 1.5982 -1.8914
H 0.2042 4.3230 -0.6754
H 0.5592 2.3357 -2.2681
H 1.3735 0.1419 1.1392
H -2.3555 -0.0221 -0.2313
N -0.8175 -0.0714 -3.1513
C -0.2004 -1.8409 3.3220
C -1.4016 0.0609 -0.7502
H -1.2537 -1.7399 3.5878
H -0.5505 -3.1788 1.6764
C -0.6864 1.3021 -0.2185
H 2.9234 2.7196 -1.5315
H -2.4461 -2.5046 0.3637
H -1.1394 0.0360 -4.0995
H 2.5596 0.1608 -0.1593
C 0.8267 1.4403 -0.4719
H 0.3939 -2.6267 5.2513
F -1.3922 2.9675 -1.8017
H 1.2396 2.4472 1.2491
O -0.7866 -1.1929 1.1162
C -0.0962 -2.1985 1.8567
C -1.0060 -2.4734 -0.9107
H -0.9612 -2.4133 -1.9963
C 2.5430 1.9197 -2.1687
C 1.4927 0.1779 0.0542
C -1.1937 2.7071 -0.4388
H -0.7360 1.1821 0.8697
N 1.1519 2.6687 0.2653
H 1.0854 -1.0905 -1.5036
H 2.6242 2.2214 -3.2105
O -2.9920 0.0206 -2.5206
C -0.5423 -1.1572 -0.2901
H -2.1423 2.9184 0.0487

Structure: CCCO[C@]1(CO)NC[C@]2(NC)NC[C@@H](F)[C@H]2[C@H]1C(N)=O

46
C13H25FN4O3
H 2.1165 -3.4149 1.2451
O 1.4456 -2.7879 -1.0608
H -3.9448 -0.4122 -0.9423
H 2.6020 1.1508 -0.6568
C 1.0026 -2.3056 -0.0263
C -2.9069 -2.0705 -0.2792
C -1.7804 -2.4189 -1.2276
H -1.2502 -3.3399 -0.9933
H -0.5237 0.7231 -3.3634
C 2.3391 2.8803 3.8686
H -2.6084 -2.3230 0.7419
C 1.7881 1.4806 1.8661
C -1.4912 1.2183 -3.2138
F -2.3127 -2.5730 -2.5154
O 1.0584 0.3272 1.4589
C 1.5514 1.6880 3.3447
O 2.0097 -0.1741 -2.0585
H 1.8382 0.7814 3.8805
H -1.8905 2.0651 -0.5700
N -2.4408 0.4531 -2.4149
H -2.7273 -0.3599 -2.9478
C 0.0323 -1.1419 -0.0236
H 1.1754 -2.1745 1.9941
H 1.8807 -1.1318 -2.0979
H -3.8101 -2.6316 -0.5103
H -0.5544 -1.1785 0.8968
C 0.8230 0.1974 0.0566
H 1.4460 2.3460 1.2955
C -1.3817 1.1404 -0.3008
H 2.8574 1.3375 1.6770
H 2.0491 3.7964 3.3544
H -0.3455 -1.1046 -2.1449
H -1.3144 2.1918 -2.7575
N -3.1088 -0.6263 -0.4187
C -1.9611 -0.0240 -1.1193
C -0.9151 -1.1714 -1.2211
H 0.4832 1.8332 3.5104
H -1.9328 1.3980 -4.1911
C 2.1592 0.1560 -0.6946
N 0.0578 1.3073 -0.4474
H 0.3156 1.4744 -1.4108
H 3.4096 2.7392 3.7188
H 2.8330 -0.5360 -0.1830
N 1.3531 -2.7628 1.1987
H 2.1685 3.0271 4.9333
H -1.5945 0.9506 0.7499

Structure: CCCO[C@]1(CO)NC[C@]2(NC)NC[C@@H](F)[C@@H]2[C@H]1C(N)=O

46
C13H25FN4O3
H -1.7862 3.0066 -0.0316
H 0.5221 -1.3511 -2.7702
C 1.2737 -1.4472 -0.4865
H -1.9581 0.9850 1.4387
H 0.8403 0.1867 1.7356
H 4.2311 2.0686 0.6357
H -3.2220 1.2061 -1.5733
O 0.5015 1.4630 -0.5607
H 1.7094 -0.4877 -0.7436
N -1.6963 -1.9747 1.7002
H 2.4432 -2.8904 0.6089
N 0.6284 -2.4044 1.5807
H -2.1155 -0.5031 -0.6422
C -0.4303 -1.4677 1.2192
C -1.8245 2.1689 -0.7265
C 1.8181 -2.0250 0.8220
H 0.5904 2.9011 0.9191
C 2.4111 2.8553 -0.2386
F 1.6008 -2.3143 -1.5525
C 3.1543 1.9264 0.7101
C -0.2440 -1.3989 -0.3140
H -1.4274 -3.9263 1.0462
H 0.7779 -2.4174 2.5812
C -0.8314 1.1019 -0.2401
N -0.1961 -0.7706 -3.1665
H -2.3915 -1.2410 1.6974
H -2.5490 -3.0147 0.0203
C -1.1500 -0.1719 -2.4331
H -0.4627 -0.1099 2.8822
H -3.0493 -3.5520 1.6286
H 2.4358 -1.2751 1.3256
H 2.6905 3.8908 -0.0343
O -3.1539 1.6979 -0.7416
H -0.2983 -0.7255 -4.1644
N -0.9744 1.0046 1.2011
H 2.6953 2.6487 -1.2719
H -1.5141 2.5086 -1.7150
H -0.6021 -2.3498 -0.7157
C -1.0822 -0.2702 -0.9148
C -2.2102 -3.1716 1.0506
H 0.4331 3.5245 -0.7353
C 0.9066 2.7581 -0.1168
H 2.9408 0.8829 0.4843
C -0.2167 -0.0712 1.8201
O -2.0792 0.4327 -2.9634
H 2.8609 2.1131 1.7441

Structure: CCCO[C@]1(CO)NC[C@]2(NC)NC[C@@H](F)[C@@H]2[C@@H]1C(N)=O

37
C9H20N4O3S
N -1.6570 2.8397 1.8836
C -0.6401 2.2486 -0.9252
H 2.4135 2.2694 -0.5872
C -0.5869 -3.0048 -0.1320
H 0.2435 -1.2587 -1.7899
H 0.1167 1.4001 -2.5861
O -0.6528 0.7488 2.7442
H -1.7878 -1.3702 0.2991
H -1.4034 3.0820 2.8304
S -1.2901 1.2677 1.5689
H 1.9808 -2.0668 -0.2805
O -2.4691 0.6418 1.0516
H 3.4765 1.0975 -1.3801
C 0.4674 -2.9847 0.9688
H -1.5904 -0.2944 -2.8512
H -1.3701 -3.7178 0.1300
N -0.7954 1.5115 -2.1644
H 0.0131 3.1009 -1.1042
C -0.0674 1.4328 0.2728
H 0.9074 -3.9831 1.0531
N 1.1568 -0.5801 0.9055
C 2.6718 1.2084 -0.6585
C -0.4190 -0.7365 -1.0955
H -0.0054 -2.7634 1.9303
C -1.3457 0.1897 -1.9078
H -0.1254 -3.3718 -1.0538
H 2.9974 0.8457 0.3154
C 1.5726 -1.9631 0.7272
O 1.5891 0.4386 -1.1510
H -2.2776 0.3124 -1.3563
H 0.6687 -0.4320 1.7755
H 0.7155 1.9957 0.7829
H 2.3969 -2.1517 1.4172
H -1.6141 2.6532 -0.6501
N -1.2267 -1.7438 -0.4532
H -2.6235 3.0427 1.6737
C 0.5603 0.0962 -0.2033

Structure: CO[C@]12NCCCN[C@H]1CNC[C@H]2S(N)(=O)=O